**Conformers (computed, gas phase, atoms numbered as in the SMILES, hydrogens last, machine-learned potential, ±0.4 kJ/mol)**

CS(=O)(=O)/C(=N/O)c1ccncc1:

conformer	shape	energy above the lowest (kJ/mol)
1	C1-S2-C5-N6 -2°; C5-N6-O7-H17 177°; S2-C5-C8-C9 -127°	0.00
2	C1-S2-C5-N6 118°; C5-N6-O7-H17 -177°; S2-C5-C8-C9 -54°	6.58

CS(=O)(=O)/C(=N\O)c1ccncc1:

conformer	shape	energy above the lowest (kJ/mol)
1	C1-S2-C5-N6 120°; C5-N6-O7-H17 -3°; S2-C5-C8-C9 142°; hydrogen bond O7-H···O3 1.71 Å	0.00
2	C1-S2-C5-N6 -54°; C5-N6-O7-H17 -176°; S2-C5-C8-C9 -140°	3.90
3	C1-S2-C5-N6 -59°; C5-N6-O7-H17 -179°; S2-C5-C8-C9 -47°	4.76